Relaxed molecules, computed positions (Å). Atoms in the order of the SMILES, hydrogens last

C=C(C=O)/C=C/C=O

C5=C6 E: C2 and C7 on opposite sides

14
C=C(C=O)/C=C/C=O
C 0.40 -1.30 1.81
C 0.08 -0.90 0.57
C -0.27 -1.97 -0.40
O -0.59 -1.81 -1.55
C 0.10 0.51 0.21
C -0.19 1.06 -0.99
C -0.11 2.52 -1.13
O -0.33 3.11 -2.16
H 0.39 -2.35 2.07
H 0.67 -0.60 2.58
H -0.23 -2.99 0.03
H 0.37 1.18 1.02
H -0.47 0.47 -1.85
H 0.19 3.06 -0.21

CC(C)C(=O)/C=C\[C@@H](O)c1ccc(F)cc1

C8 [C@@H]: H26, O9, C10 clockwise seen from C7
C6=C7 Z: C4 and C8 on the same side

31
CC(C)C(=O)/C=C\[C@@H](O)c1ccc(F)cc1
C -1.80 -0.28 3.27
C -0.93 -1.52 3.03
C -0.02 -1.81 4.21
C -0.13 -1.31 1.76
O 1.08 -1.15 1.77
C -0.91 -1.30 0.49
C -0.50 -0.71 -0.64
C 0.81 0.05 -0.81
O 1.90 -0.84 -0.87
C 0.78 0.89 -2.06
C 1.56 0.57 -3.17
C 1.49 1.33 -4.33
C 0.63 2.42 -4.36
F 0.56 3.16 -5.48
C -0.15 2.77 -3.28
C -0.07 1.99 -2.12
H -2.41 -0.43 4.16
H -1.17 0.59 3.44
H -2.45 -0.07 2.43
H -1.59 -2.37 2.85
H 0.65 -0.97 4.39
H -0.62 -1.98 5.11
H 0.59 -2.69 4.03
H -1.87 -1.79 0.51
H -1.14 -0.77 -1.51
H 0.92 0.72 0.05
H 1.96 -1.20 0.02
H 2.22 -0.28 -3.11
H 2.09 1.10 -5.19
H -0.80 3.63 -3.34
H -0.68 2.26 -1.27

O=C(O)CSSCc1ccc(C(F)(F)F)cc1

26
O=C(O)CSSCc1ccc(C(F)(F)F)cc1
O 0.56 2.69 0.85
C -0.48 2.51 1.44
O -0.96 3.35 2.36
C -1.37 1.32 1.23
S -1.40 0.21 2.68
S 0.55 -0.09 3.12
C 1.01 -1.52 2.07
C 0.75 -1.27 0.62
C 1.51 -0.35 -0.10
C 1.21 -0.07 -1.42
C 0.14 -0.71 -2.04
C -0.20 -0.36 -3.45
F -1.04 -1.23 -4.01
F -0.78 0.85 -3.53
F 0.89 -0.30 -4.23
C -0.62 -1.64 -1.34
C -0.32 -1.91 -0.01
H -0.31 4.06 2.45
H -2.40 1.64 1.12
H -1.05 0.78 0.34
H 2.08 -1.64 2.27
H 0.48 -2.39 2.43
H 2.32 0.18 0.39
H 1.80 0.66 -1.97
H -1.45 -2.13 -1.82
H -0.91 -2.62 0.54

CC(C)CNC(=O)[C@@H](N)Oc1ccccc1

C8 [C@@H]: H27, N9, O10 clockwise seen from C6

34
CC(C)CNC(=O)[C@@H](N)Oc1ccccc1
C -0.89 1.23 3.11
C 0.55 1.68 2.92
C 1.14 2.17 4.24
C 1.42 0.56 2.36
N 1.01 0.13 1.04
C 1.41 0.79 -0.06
O 2.13 1.77 -0.06
C 0.88 0.27 -1.40
N 1.91 0.16 -2.41
O 0.26 -0.98 -1.19
C -0.68 -1.41 -2.10
C -1.45 -2.49 -1.70
C -2.43 -2.99 -2.55
C -2.64 -2.40 -3.79
C -1.86 -1.33 -4.18
C -0.87 -0.82 -3.35
H -1.32 0.87 2.17
H -1.52 2.05 3.47
H -0.95 0.42 3.84
H 0.58 2.50 2.20
H 1.16 1.36 4.97
H 2.16 2.53 4.10
H 0.55 2.98 4.66
H 1.38 -0.30 3.03
H 2.45 0.90 2.29
H 0.43 -0.68 0.91
H 0.14 1.00 -1.75
H 2.42 1.04 -2.42
H 2.58 -0.55 -2.11
H -1.28 -2.93 -0.73
H -3.03 -3.83 -2.23
H -3.41 -2.79 -4.45
H -2.01 -0.87 -5.15
H -0.23 -0.02 -3.68

CSCOC(=N)CCl

16
CSCOC(=N)CCl
C 0.73 -1.81 -1.67
S 0.03 -0.33 -2.41
C 0.52 0.95 -1.26
O -0.43 1.23 -0.22
C -0.29 0.55 0.93
N 0.62 -0.30 1.14
C -1.39 1.01 1.85
Cl -1.34 0.22 3.43
H 0.19 -2.11 -0.77
H 0.65 -2.59 -2.43
H 1.78 -1.66 -1.42
H 1.49 0.72 -0.82
H 0.57 1.87 -1.83
H 0.54 -0.66 2.08
H -1.31 2.09 2.01
H -2.36 0.80 1.40

O=C(O)C[C@@H]1NC(=O)[C@@H]1F

16
O=C(O)C[C@@H]1NC(=O)[C@@H]1F
O -1.49 1.89 0.31
C -1.41 1.21 -0.69
O -2.02 1.54 -1.84
C -0.63 -0.07 -0.80
C -0.09 -0.49 0.54
N 0.92 0.42 1.10
C 1.98 -0.44 0.99
O 3.15 -0.34 1.21
C 1.03 -1.56 0.49
F 1.31 -2.06 -0.75
H -2.48 2.37 -1.69
H 0.17 0.09 -1.52
H -1.28 -0.84 -1.22
H -0.89 -0.71 1.24
H 0.83 1.36 1.45
H 0.91 -2.38 1.19